Conformers, computed (gas phase, atoms numbered as in the SMILES, hydrogens last, ±0.1 kcal/mol):

CC(=O)N([C@H]1NCC[C@H](O)[C@H](C=O)N1)[C@H](CO)c1ccc(Br)cn1:

conformer: shape | ΔE (kcal/mol)
1: C1-C2-N4-C5 179°; C2-N4-C5-N6 78°; C8-C9-O10-H35 174°; C9-C11-C12-O13 16°; C2-N4-C15-C16 84°; hydrogen bond O10-H···O13 2.04 Å; hydrogen bond O17-H···N24 2.12 Å | 0.00
2: C1-C2-N4-C5 -178°; C2-N4-C5-N6 -54°; C8-C9-O10-H35 159°; C9-C11-C12-O13 -147°; C2-N4-C15-C16 -158°; hydrogen bond N6-H···O3 2.11 Å; hydrogen bond O17-H···O13 1.96 Å | 1.89
3: C1-C2-N4-C5 4°; C2-N4-C5-N6 118°; C8-C9-O10-H35 159°; C9-C11-C12-O13 -140°; C2-N4-C15-C16 71°; hydrogen bond N6-H···N24 2.14 Å | 2.97
4: C1-C2-N4-C5 -176°; C2-N4-C5-N6 163°; C8-C9-O10-H35 -60°; C9-C11-C12-O13 -137°; C2-N4-C15-C16 -99°; hydrogen bond N6-H···O17 1.93 Å; hydrogen bond O17-H···N24 2.02 Å | 3.65
5: C1-C2-N4-C5 -19°; C2-N4-C5-N6 -59°; C8-C9-O10-H35 150°; C9-C11-C12-O13 -126°; C2-N4-C15-C16 -135°; hydrogen bond O17-H···O13 2.00 Å | 3.72

CC(=O)N([C@H]1NCC[C@H](O)[C@H](C=O)N1)[C@@H](CO)c1ccc(Br)cn1:

1: C1-C2-N4-C5 2°; C2-N4-C5-N6 128°; C8-C9-O10-H35 62°; C9-C11-C12-O13 -131°; C2-N4-C15-C16 -77°; hydrogen bond N14-H···N24 2.14 Å; hydrogen bond O17-H···O3 1.78 Å | 0.00
2: C1-C2-N4-C5 177°; C2-N4-C5-N6 88°; C8-C9-O10-H35 175°; C9-C11-C12-O13 11°; C2-N4-C15-C16 -57°; hydrogen bond O10-H···O13 2.07 Å; hydrogen bond O17-H···N24 2.09 Å | 0.49
3: C1-C2-N4-C5 -179°; C2-N4-C5-N6 145°; C8-C9-O10-H35 -70°; C9-C11-C12-O13 34°; C2-N4-C15-C16 -90°; hydrogen bond O10-H···O13 2.02 Å; hydrogen bond O17-H···N6 1.91 Å | 2.11
4: C1-C2-N4-C5 -1°; C2-N4-C5-N6 123°; C8-C9-O10-H35 170°; C9-C11-C12-O13 9°; C2-N4-C15-C16 -72°; hydrogen bond O10-H···O13 2.02 Å; hydrogen bond N14-H···N24 2.12 Å | 2.14
5: C1-C2-N4-C5 -5°; C2-N4-C5-N6 151°; C8-C9-O10-H35 168°; C9-C11-C12-O13 -124°; C2-N4-C15-C16 -78°; hydrogen bond N14-H···N24 2.12 Å; hydrogen bond O17-H···O3 1.75 Å | 5.08

CC(=O)N([C@H]1NCC[C@H](O)[C@@H](C=O)N1)[C@H](CO)c1ccc(Br)cn1:

1: C1-C2-N4-C5 176°; C2-N4-C5-N6 83°; C8-C9-O10-H35 174°; C9-C11-C12-O13 -26°; C2-N4-C15-C16 -135°; hydrogen bond O10-H···O13 2.20 Å; hydrogen bond N14-H···N24 2.01 Å; hydrogen bond O17-H···N6 1.87 Å | 0.00
2: C1-C2-N4-C5 8°; C2-N4-C5-N6 -61°; C8-C9-O10-H35 174°; C9-C11-C12-O13 -26°; C2-N4-C15-C16 -91°; hydrogen bond O10-H···O13 2.16 Å; hydrogen bond N14-H···O17 2.28 Å; hydrogen bond O17-H···N24 2.08 Å | 0.71
3: C1-C2-N4-C5 4°; C2-N4-C5-N6 123°; C8-C9-O10-H35 58°; C9-C11-C12-O13 111°; C2-N4-C15-C16 72°; hydrogen bond N6-H···N24 2.22 Å; hydrogen bond O17-H···N14 2.13 Å | 2.57
4: C1-C2-N4-C5 -178°; C2-N4-C5-N6 -56°; C8-C9-O10-H35 173°; C9-C11-C12-O13 -25°; C2-N4-C15-C16 -101°; hydrogen bond N6-H···O3 2.07 Å; hydrogen bond O10-H···O13 2.18 Å; hydrogen bond O17-H···N24 2.13 Å | 2.88
5: C1-C2-N4-C5 -175°; C2-N4-C5-N6 156°; C8-C9-O10-H35 66°; C9-C11-C12-O13 134°; C2-N4-C15-C16 -93°; hydrogen bond O17-H···N24 2.14 Å | 3.79

CC(=O)N([C@H]1NCC[C@@H](O)[C@H](C=O)N1)[C@H](CO)c1ccc(Br)cn1:

1: C1-C2-N4-C5 -177°; C2-N4-C5-N6 -64°; C8-C9-O10-H35 -170°; C9-C11-C12-O13 15°; C2-N4-C15-C16 -105°; hydrogen bond N6-H···O3 2.16 Å; hydrogen bond O10-H···O13 2.12 Å; hydrogen bond N14-H···O3 2.28 Å; hydrogen bond O17-H···N14 2.09 Å | 0.00
2: C1-C2-N4-C5 -178°; C2-N4-C5-N6 -65°; C8-C9-O10-H35 -175°; C9-C11-C12-O13 21°; C2-N4-C15-C16 -103°; hydrogen bond N6-H···O3 2.21 Å; hydrogen bond O10-H···O13 2.06 Å; hydrogen bond N14-H···O3 2.29 Å; hydrogen bond O17-H···N24 2.21 Å | 0.60
3: C1-C2-N4-C5 -177°; C2-N4-C5-N6 -67°; C8-C9-O10-H35 -65°; C9-C11-C12-O13 -119°; C2-N4-C15-C16 -89°; hydrogen bond N6-H···O3 2.13 Å; hydrogen bond N14-H···O3 2.23 Å; hydrogen bond O17-H···N24 2.10 Å | 4.84
4: C1-C2-N4-C5 5°; C2-N4-C5-N6 123°; C8-C9-O10-H35 95°; C9-C11-C12-O13 -135°; C2-N4-C15-C16 -86°; hydrogen bond N6-H···N24 2.18 Å | 7.60